# Geometry (calculated, isolated molecules, Å, at the energy minimum)

30
C8H18N2O2
H -1.23 2.05 -2.02
H 0.69 -2.80 -0.51
C 1.55 -0.90 -1.03
C -0.22 0.34 0.29
N 0.46 1.05 -1.99
H -1.29 0.71 -2.91
H 1.75 -1.05 1.76
H 2.37 -2.63 -0.04
H -1.69 2.47 1.33
O -1.34 -1.75 0.79
C 0.98 -1.67 1.29
N -0.70 1.51 -2.68
H 0.58 2.33 0.29
H 0.40 1.63 1.91
H 2.36 -0.25 -0.70
O -1.56 0.83 0.07
H 0.82 -2.53 1.93
C -0.31 -0.88 1.23
C 1.42 -2.10 -0.10
C -2.17 1.51 1.15
H 1.71 1.12 0.85
H -0.55 -0.51 2.23
H -2.15 0.92 2.07
H -2.03 -1.19 0.42
C 0.26 -0.10 -1.11
C 0.67 1.42 0.88
H 1.81 -1.23 -2.04
H -3.20 1.68 0.86
H 1.13 0.80 -2.70
H -0.53 -0.76 -1.51

Structure: CO[C@]1(C)[C@@H](NN)CCC[C@@H]1O

23
C5H13NO3S
H -1.50 2.73 0.28
H -0.81 -1.45 1.67
O 2.71 -2.06 0.09
H -0.83 2.26 2.58
H 0.98 -0.15 -1.06
C -0.15 -0.91 0.99
H -1.93 3.46 2.58
H -2.16 0.42 -0.26
H 3.87 -1.98 -2.58
C -1.87 0.69 0.76
N -1.80 2.47 2.40
S 2.00 -2.31 -1.19
H -3.15 2.38 0.81
H 0.14 -1.22 -2.22
C -2.10 2.16 1.00
C 2.92 -1.46 -2.48
O -0.35 -1.53 -0.27
O -0.48 0.45 0.95
H 3.09 -0.43 -2.17
H 0.89 -0.98 1.29
C 0.59 -1.15 -1.23
H -2.44 0.10 1.47
H 2.37 -1.50 -3.41

Structure: C[S@@](=O)COCOCCN

33
C13H15F3N2
C -0.28 -1.95 -0.29
H 2.15 3.72 2.45
C -1.74 -3.28 -3.51
C -1.81 -0.32 -1.17
F -0.88 -3.05 -4.51
C -0.90 -0.71 -0.18
C 1.87 0.16 0.77
H -1.40 0.93 1.10
C 0.69 1.06 0.74
H -0.05 2.73 1.79
H -0.47 -0.36 1.87
H 1.07 2.26 4.00
N 2.79 -0.54 0.78
C -1.47 -2.40 -2.33
N 0.57 1.75 -0.54
C 2.07 3.01 1.64
H -2.30 0.64 -1.10
F -1.63 -4.58 -3.19
C 0.92 1.48 3.25
F -2.97 -3.10 -4.00
C 0.85 2.11 1.86
H -2.81 -0.86 -2.99
H 0.02 0.94 3.51
C -2.10 -1.16 -2.24
H 0.42 -2.27 0.47
H 1.77 0.80 3.32
H -0.08 -3.76 -1.43
H 1.41 2.26 -0.75
C -0.56 -2.80 -1.35
H 2.99 2.42 1.62
C -0.58 0.22 0.96
H 0.43 1.08 -1.28
H 2.00 3.58 0.71

Structure: CC(C)[C@@](N)(C#N)Cc1ccc(C(F)(F)F)cc1

23
C12H10O
C -0.27 0.47 -0.96
H -3.60 -0.16 -0.68
C -1.62 0.51 -1.24
C 0.85 2.67 -1.69
H 1.79 3.13 -1.96
C -0.26 -1.80 2.02
C 1.08 -1.84 2.33
C -2.54 -0.21 -0.44
H 2.30 0.20 -0.09
H -0.98 -2.35 2.61
C 1.58 -0.36 0.49
H 0.24 3.19 -0.97
H 3.06 -1.15 1.80
H 1.42 -2.44 3.16
O 0.13 2.10 -2.78
H -1.96 1.09 -2.08
C 0.69 1.22 -1.81
C -0.73 -1.03 0.93
H 1.53 0.65 -2.18
C 2.00 -1.12 1.55
C 0.20 -0.30 0.14
H -2.81 -1.52 1.22
C -2.11 -0.96 0.61

Structure: c1ccc2c([C@@H]3CO3)cccc2c1

22
C8H5F3N2O4
C -1.49 0.28 -2.27
H 0.90 2.48 1.73
C -2.14 -1.42 -0.61
H 2.71 -1.33 1.07
O 2.97 2.10 2.84
O -3.18 -1.57 -1.45
F -2.57 1.06 -2.18
H 0.83 -1.96 -0.46
C 1.90 -0.65 0.87
H -1.00 1.84 0.22
O -1.99 -2.03 0.41
C 0.87 1.52 1.24
C 0.86 -0.99 0.02
O 3.87 0.15 2.54
N -1.25 -0.46 -1.08
C 1.89 0.61 1.46
F -1.65 -0.51 -3.32
C -0.17 -0.09 -0.21
C -0.18 1.16 0.40
H -3.74 -2.25 -1.05
F -0.44 1.07 -2.51
N 2.99 0.98 2.35

Structure: O=C(O)N(c1ccc([N+](=O)[O-])cc1)C(F)(F)F

17
C5H5ClN4O2
H -2.48 1.38 -0.16
H -0.73 0.36 1.50
H 0.54 1.60 1.57
N -0.60 -1.58 -0.18
C 1.19 -0.21 0.72
C -1.69 2.12 -0.31
C 1.38 -2.46 -0.47
N 0.73 -1.39 0.06
N 0.51 -3.28 -1.00
H -1.72 2.81 0.53
Cl 3.04 -2.68 -0.46
O 0.29 1.29 -1.36
H -1.86 2.64 -1.25
O 2.34 -0.09 1.01
C 0.11 0.80 0.96
N -0.71 -2.70 -0.80
C -0.37 1.40 -0.36

Structure: CC(=O)CC(=O)n1nnnc1Cl